**Torsional profiles (calculated, isolated molecules, the rest relaxed at each angle, atoms numbered as in the SMILES, hydrogens last, ±0.4 kJ/mol)**

O=C1C=C(c2ccc(C(F)(F)F)cc2)C(=O)O1

C7-C8-C9-F10 angle (degrees)	energy (kJ/mol)
0	0
30	0
60	0
90	0
120	0
150	0
180	0
210	0
240	0
270	0
300	0
330	0

CO[C@@](C)(O)Cl

C1-O2-C3-C4 angle (degrees)	energy (kJ/mol)
0	19
30	6
60	0
90	9
120	20
150	13
180	1
210	7
240	20
270	16
300	10
330	15